## Calculated acidities (gas phase, 298.15 K, machine-learned potential, ±0.5 kcal/mol)

### CC(=NO)[Si](C)(C)C

| ion formed | atom | deprotonation enthalpy (kcal/mol) |
| --- | --- | --- |
| CC(=N[O-])[Si](C)(C)C | O | 359.0 |

### NCN=CCF

| ion formed | atom | deprotonation enthalpy (kcal/mol) |
| --- | --- | --- |
| [NH-]CN=CCF | N | 387.5 |

### OOCC=Cc1ccc(C(F)(F)F)cc1

| ion formed | atom | deprotonation enthalpy (kcal/mol) |
| --- | --- | --- |
| [O-]OCC=Cc1ccc(C(F)(F)F)cc1 | O | 360.7 |

### CC(C=O)[Si](C)(C)C

| ion formed | atom | deprotonation enthalpy (kcal/mol) |
| --- | --- | --- |
| C[C-](C=O)[Si](C)(C)C | C | 355.9 |

### C=CCOC=CCN

| ion formed | atom | deprotonation enthalpy (kcal/mol) |
| --- | --- | --- |
| C=CCOC=CC[NH-] | N | 393.4 |

### NNc1sc(F)nc1F

| ion formed | atom | deprotonation enthalpy (kcal/mol) |
| --- | --- | --- |
| N[N-]c1sc(F)nc1F | N | 350.0 |
| [NH-]Nc1sc(F)nc1F | N | 365.9 |

### CC(=O)Nc1nccc(C(C)=O)n1

| ion formed | atom | deprotonation enthalpy (kcal/mol) |
| --- | --- | --- |
| CC(=O)[N-]c1nccc(C(C)=O)n1 | N | 344.4 |
| [CH2-]C(=O)c1ccnc(NC(C)=O)n1 | C | 349.3 |
| [CH2-]C(=O)Nc1nccc(C(C)=O)n1 | C | 360.6 |